Heats of reaction, calculated (isolated molecules, 298.15 K, ±3 kJ/mol)

reaction,reaction enthalpy (kJ/mol),Gibbs energy of reaction (kJ/mol)
CC(Cl)CC(=O)OO[N+](=O)[O-] + Cl ⇌ CCCC(=O)OO[N+](=O)[O-] + ClCl,125,121
CC(=O)NCC(Br)C(Br)OC(C)=O ⇌ CC(=O)NCC=COC(C)=O + BrBr,119,66
CC(=O)NN1CCC(C(N)=O)C(Cl)C1 + Cl ⇌ CC(=O)NN1CCC(C(N)=O)CC1 + ClCl,122,117